# Calculated reaction energies (isolated molecules, 298.15 K, ±2 kJ/mol)

{"reaction": "OB(O)C1C=CNC=C1 + bromine (BrBr) → OB(O)C1C=CNC(Br)C1Br", "type": "addition of bromine to the C=C bond", "reaction_enthalpy_kj_per_mol": -119}
{"reaction": "C1CCSCC1 + chlorine (ClCl) → ClC1CCSCC1 + hydrogen chloride (Cl)", "type": "chlorination of a saturated carbon", "reaction_enthalpy_kj_per_mol": -133}